# Calculated vibrations (gas phase, harmonic)

## FC(F)(F)Oc1cncc2cncnc12, C8H4F3N3O

Vibrational wavenumbers, cm⁻¹: 38, 56, 83, 154, 172, 219, 274, 341, 410, 413, 456, 481, 508, 557, 563, 580, 634, 658, 661, 711, 769, 831, 832, 882, 916, 934, 955, 981, 1019, 1089, 1126, 1165, 1210, 1220, 1254, 1282, 1300, 1314, 1337, 1394, 1416, 1431, 1458, 1526, 1613, 1617, 1658, 3159, 3161, 3198, 3204
Zero-point energy: 3.299 eV
Entropy at 298.15 K (vibrations below 60 cm^-1 counted as 60): 439.4 J/(mol K)
Rotational constants (GHz): 1.122, 0.478, 0.362

## FC(F)(F)Oc1cnccc1CS, C7H6F3NOS

Vibrational wavenumbers, cm⁻¹: 16, 52, 70, 111, 144, 194, 219, 258, 300, 350, 424, 428, 463, 518, 552, 594, 628, 663, 698, 717, 757, 803, 813, 851, 859, 928, 950, 988, 1000, 1084, 1175, 1206, 1223, 1225, 1254, 1271, 1274, 1294, 1313, 1359, 1455, 1479, 1536, 1622, 1646, 2713, 3086, 3145, 3182, 3198, 3218
Zero-point energy: 3.428 eV
Entropy at 298.15 K (vibrations below 60 cm^-1 counted as 60): 454.1 J/(mol K)
Rotational constants (GHz): 0.860, 0.589, 0.390

## FC(F)(F)Oc1cncnc1OC[C@@H]1CCCCCO1, C12H15F3N2O3

Vibrational wavenumbers, cm⁻¹: 20, 22, 38, 42, 66, 95, 98, 133, 173, 191, 203, 215, 268, 298, 320, 330, 348, 361, 422, 451, 466, 485, 518, 541, 551, 599, 618, 627, 637, 667, 712, 781, 798, 827, 830, 844, 873, 888, 910, 939, 946, 958, 977, 1004, 1007, 1048, 1060, 1078, 1097, 1133, 1148, 1156, 1182, 1213, 1214, 1220, 1235, 1258, 1262, 1283, 1288, 1299, 1308, 1325, 1326, 1339, 1354, 1371, 1372, 1394, 1399, 1405, 1415, 1437, 1446, 1478, 1488, 1492, 1496, 1501, 1518, 1526, 1623, 1633, 2990, 3009, 3015, 3031, 3035, 3039, 3063, 3068, 3076, 3080, 3084, 3087, 3122, 3195, 3197
Zero-point energy: 7.502 eV
Entropy at 298.15 K (vibrations below 60 cm^-1 counted as 60): 569.9 J/(mol K)
Rotational constants (GHz): 0.543, 0.194, 0.153

## FC(F)(F)Oc1cnnc2cnccc12, C8H4F3N3O

Vibrational wavenumbers, cm⁻¹: 31, 70, 124, 140, 174, 208, 248, 342, 409, 444, 445, 474, 508, 535, 568, 599, 633, 659, 672, 709, 783, 812, 832, 842, 879, 912, 951, 961, 1002, 1043, 1079, 1147, 1181, 1225, 1235, 1245, 1282, 1299, 1318, 1347, 1404, 1428, 1466, 1534, 1578, 1623, 1660, 3184, 3195, 3223, 3240
Zero-point energy: 3.280 eV
Entropy at 298.15 K (vibrations below 60 cm^-1 counted as 60): 437.5 J/(mol K)
Rotational constants (GHz): 1.291, 0.399, 0.322

## FC(F)(F)Oc1cnncc1/C=N\c1nnc[nH]1, C8H5F3N6O

Vibrational wavenumbers, cm⁻¹: 22, 26, 42, 69, 90, 110, 157, 168, 223, 253, 290, 346, 381, 421, 444, 492, 534, 544, 570, 583, 626, 651, 665, 676, 719, 721, 767, 780, 832, 840, 890, 912, 934, 961, 964, 970, 1037, 1051, 1060, 1104, 1168, 1221, 1227, 1235, 1251, 1280, 1298, 1323, 1350, 1361, 1429, 1438, 1498, 1518, 1551, 1593, 1633, 1690, 3128, 3184, 3229, 3281, 3670
Zero-point energy: 3.997 eV
Entropy at 298.15 K (vibrations below 60 cm^-1 counted as 60): 506.0 J/(mol K)
Rotational constants (GHz): 0.568, 0.435, 0.303